**Geometry (computed, gas phase, Å, at the energy minimum)**

16
C6H8OS
H -0.2075 -1.3729 2.8296
O 1.5017 -1.1031 -2.5730
H 1.4080 -0.7765 2.4086
C 0.4155 1.2409 -2.0186
C 0.7969 -0.5836 -0.1193
H 1.4132 1.5775 -1.7458
H 0.1171 0.3536 2.8549
C -1.4641 -0.2427 0.6375
H -0.3461 1.6893 -1.3829
C -0.0763 -0.4798 0.8926
H 1.8546 -0.7637 0.0349
H -3.6717 0.1544 0.2922
C 0.3425 -0.5751 2.3321
C -2.6389 -0.0262 0.4612
S 0.3409 -0.5494 -1.8390
H 0.2141 1.4572 -3.0652

Structure: C#C/C(C)=C\[S@@](C)=O